Calculated electron affinities of radicals (gas phase, 298.15 K, ±0.4 kcal/mol):

radical: anion, electron affinity (kcal/mol)
O=C[C]1COO1: O=C[C-]1COO1, 38.6
CC(=O)[C]1COOC1: CC(=O)[C-]1COOC1, 46.4
[CH2]C(=O)C1COOC1: [CH2-]C(=O)C1COOC1, 53.0
[O]CCC1COO1: [O-]CCC1COO1, 55.2
[C]#CC1COOC1: [C-]#CC1COOC1, 75.6
[O]B(O)C1COO1: [O-]B(O)C1COO1, 77.1
[O]C(=O)C1COO1: O=C([O-])C1COO1, 92.7